Computed conformers of CO/C(C)=N/CSC (gas phase, atoms numbered as in the SMILES, hydrogens last, ±0.4 kJ/mol)

conformer: shape | relative energy (kJ/mol)
- 1: C1-O2-C3-C4 -180°; C3-N5-C6-S7 85°; N5-C6-S7-C8 63° | 0.0
- 2: C1-O2-C3-C4 -179°; C3-N5-C6-S7 -89°; N5-C6-S7-C8 -178° | 7.1
- 3: C1-O2-C3-C4 -180°; C3-N5-C6-S7 -180°; N5-C6-S7-C8 -180° | 13.4